A distorted molecule, computed positions (Å) and forces (eV/Å, ±0.009). Atoms in the order of the SMILES, hydrogens last

**CC(=O)[C@@H]1CC[C@H](C(C)C)CC1**

Energy above the relaxed shape: 0.540 eV

32
positions, forces
C -2.045 3.676 0.634 -0.768 1.095 -1.016
C -1.370 2.627 -0.196 1.135 -0.933 1.627
O -1.753 2.258 -1.269 -0.453 0.048 -0.955
C -0.162 1.936 0.507 -1.195 -0.318 -0.188
C 0.824 1.360 -0.486 1.223 1.523 -0.799
C 1.572 0.180 0.102 -0.141 -0.354 0.564
C 0.642 -1.037 0.298 -1.195 1.048 0.660
C 0.676 -1.997 -0.865 -2.595 -0.006 -0.219
C 1.962 -2.692 -0.971 1.942 -1.590 -1.675
C -0.485 -3.068 -0.780 0.629 1.344 1.190
C -0.822 -0.469 0.626 1.041 -2.806 -0.791
C -0.728 0.772 1.395 -0.916 1.866 1.641
H -2.995 3.968 0.119 0.645 -0.354 0.713
H -2.198 3.363 1.672 0.060 0.129 -0.296
H -1.403 4.579 0.597 -0.201 -0.438 0.312
H 0.279 2.671 1.159 0.361 0.259 0.254
H 0.300 1.115 -1.425 0.173 -0.135 0.412
H 1.570 2.182 -0.773 -0.918 -1.075 0.318
H 2.363 -0.125 -0.564 0.505 0.146 -0.016
H 1.998 0.457 1.094 -0.055 -0.066 -0.781
H 0.969 -1.597 1.171 0.082 -0.055 0.313
H 0.483 -1.414 -1.780 0.119 -0.109 0.071
H 1.978 -3.363 -1.902 -0.038 0.783 1.325
H 2.188 -3.330 -0.105 -0.181 0.155 -0.143
H 2.819 -2.015 -1.112 -0.278 -0.156 0.159
H -0.355 -3.745 -1.585 -0.081 -0.779 -0.676
H -0.443 -3.601 0.183 0.225 0.002 -0.351
H -1.480 -2.622 -0.809 0.147 0.069 -0.270
H -1.320 -0.311 -0.324 -0.266 0.140 -0.185
H -1.370 -1.286 1.148 0.215 0.716 -0.212
H -1.756 1.067 1.799 1.255 -0.305 -0.381
H -0.070 0.631 2.288 -0.482 0.152 -0.603